**Tautomers, computed (isolated molecules, 298.15 K, ±2 kJ/mol)**

tautomer A	tautomer B	ΔH (A to B) (kJ/mol)	ΔG (A to B) (kJ/mol)	B at equilibrium (%)
CC(=O)OCNC(=O)OCC1CC1	CC(=O)OCN=C(O)OCC1CC1	77.1	80.3	<1
CC(=O)OCNC(=O)OCC1CC1	C=C(O)OCNC(=O)OCC1CC1	110.6	115.7	<1
CC(=O)OCNC(=O)OCC1CC1	C=C(O)OCN=C(O)OCC1CC1	197.5	199.8	<1